Calculated reaction thermochemistry (gas phase, 298.15 K, machine-learned potential, ±0.8 kcal/mol)

{"reaction": "c1cc(C2CCCO2)ccn1 + ClCl -> ClC1COC(c2ccncc2)C1 + Cl", "type": "chlorination of a saturated carbon", "reaction_enthalpy_kcal_per_mol": -29.9, "gibbs_energy_of_reaction_kcal_per_mol": -29.4, "log10_k": 21.5}
{"reaction": "c1cc(C2CCCO2)ccn1 + O[N+](=O)[O-] -> O=[N+]([O-])c1cc(C2CCCO2)ccn1 + O", "type": "nitration of the aromatic ring with nitric acid", "reaction_enthalpy_kcal_per_mol": -29.3, "gibbs_energy_of_reaction_kcal_per_mol": -27.8, "log10_k": 20.4}
{"reaction": "c1cc(C2CCCO2)ccn1 + O[N+](=O)[O-] -> O=[N+]([O-])c1cnccc1C1CCCO1 + O", "type": "nitration of the aromatic ring with nitric acid", "reaction_enthalpy_kcal_per_mol": -27.1, "gibbs_energy_of_reaction_kcal_per_mol": -25.2, "log10_k": 18.5}
{"reaction": "c1cc(C2CCCO2)ccn1 + ClCl -> Clc1cnccc1C1CCCO1 + Cl", "type": "chlorination of the aromatic ring", "reaction_enthalpy_kcal_per_mol": -29.5, "gibbs_energy_of_reaction_kcal_per_mol": -28.7, "log10_k": 21.1}